Calculated bonds broken and formed (gas phase, 298.15 K, bond dissociation enthalpies in kJ/mol, machine-learned potential, ±2 kJ/mol)

CN(C)c1nc(N)cs1 + Br → CN(C)c1nc(Br)cs1 + N: ΔH 17.8 kJ/mol
  broken: C-N in CN(C)c1nc(N)cs1 445.7, Br-H in Br 364.7
  formed: C-Br in CN(C)c1nc(Br)cs1 344.0, N-H in N 448.6

CN(C)c1nc(S(C)(=O)=O)cs1 + ClCl → Cl + CN(CCl)c1nc(S(C)(=O)=O)cs1: ΔH -130.4 kJ/mol
  broken: H-C in CN(C)c1nc(S(C)(=O)=O)cs1 383.2, Cl-Cl in ClCl 242.0
  formed: H-Cl in Cl 431.1, C-Cl in CN(CCl)c1nc(S(C)(=O)=O)cs1 324.5